**Bond strengths, calculated (gas phase, 298.15 K, ±2 kJ/mol)**

CN(CC=O)C(=O)CBr

bond: radicals formed; bond dissociation enthalpy (kJ/mol)
- C-N: [CH3] + O=CC[N]C(=O)CBr; 380.0
- C-N: C[N]C(=O)CBr + [CH2]C=O; 344.3
- C-C: [CH2]N(C)C(=O)CBr + [CH]=O; 315.6
- C-N: C[N]CC=O + O=[C]CBr; 379.7
- C-C: CN([C]=O)CC=O + [CH2]Br; 352.1
- C-Br: [CH2]C(=O)N(C)CC=O + [Br]; 272.6
- C-H: [CH2]N(CC=O)C(=O)CBr + [H]; 395.4
- C-H: CN([CH]C=O)C(=O)CBr + [H]; 348.1
- C-H: CN(C[C]=O)C(=O)CBr + [H]; 375.0
- C-H: CN(CC=O)C(=O)[CH]Br + [H]; 398.8

O=C(Cc1cccs1)NCCF

- C-C: O=[C]NCCF + [CH2]c1cccs1; 311.0
- C-C: [CH2]C(=O)NCCF + [c]1cccs1; 439.6
- C-N: O=[C]Cc1cccs1 + [NH]CCF; 417.5
- C-N: [NH]C(=O)Cc1cccs1 + [CH2]CF; 414.0
- C-C: [CH2]NC(=O)Cc1cccs1 + [CH2]F; 360.6
- C-F: [CH2]CNC(=O)Cc1cccs1 + [F]; 477.4
- C-H: O=C([CH]c1cccs1)NCCF + [H]; 356.9
- C-H: O=C(Cc1[c]ccs1)NCCF + [H]; 483.6
- C-H: O=C(Cc1c[c]cs1)NCCF + [H]; 483.6
- C-H: O=C(Cc1cc[c]s1)NCCF + [H]; 492.7
- N-H: O=C(Cc1cccs1)[N]CCF + [H]; 460.6
- C-H: O=C(Cc1cccs1)N[CH]CF + [H]; 391.1
- C-H: O=C(Cc1cccs1)NC[CH]F + [H]; 422.2

C#CCC(N)(C#N)C(C)=O

- C-C: [C]#C + [CH2]C(N)(C#N)C(C)=O; 524.0
- C-C: C#C[CH2] + CC(=O)[C](N)C#N; 207.7
- C-N: C#CC[C](C#N)C(C)=O + [NH2]; 305.7
- C-C: C#CC[C](N)C(C)=O + [C]#N; 388.7
- C-C: C#CC[C](N)C#N + C[C]=O; 270.3
- C-C: C#CCC(N)([C]=O)C#N + [CH3]; 362.3
- C-H: [C]#CCC(N)(C#N)C(C)=O + [H]; 560.3
- C-H: C#C[CH]C(N)(C#N)C(C)=O + [H]; 378.4
- N-H: C#CCC([NH])(C#N)C(C)=O + [H]; 434.0
- C-H: C#CCC(N)(C#N)C([CH2])=O + [H]; 402.0

N=C(C[N+](=O)[O-])OCCF

- C-C: N=[C]OCCF + [CH2][N+](=O)[O-]; 381.8
- C-O: N=[C]C[N+](=O)[O-] + [O]CCF; 416.1
- C-O: N=C([O])C[N+](=O)[O-] + [CH2]CF; 341.8
- C-C: [CH2]OC(=N)C[N+](=O)[O-] + [CH2]F; 381.8
- C-F: [CH2]COC(=N)C[N+](=O)[O-] + [F]; 471.6
- N-H: [N]=C(C[N+](=O)[O-])OCCF + [H]; 418.8
- C-H: N=C([CH][N+](=O)[O-])OCCF + [H]; 393.3
- C-H: N=C(C[N+](=O)[O-])O[CH]CF + [H]; 410.9
- C-H: N=C(C[N+](=O)[O-])OC[CH]F + [H]; 416.0
- C-N: [CH2]C(=N)OCCF + O=[N+][O-]; 214.3